Computed bond dissociation enthalpies (isolated molecules, 298.15 K, machine-learned potential, ±0.02 eV):

**O=CC1CCCSC1**

bond: radicals formed; bond dissociation enthalpy (eV)
C-H: O=CC1[CH]CCSC1 + hydrogen atom, [H]; 4.313
C-H: O=CC1C[CH]CSC1 + hydrogen atom, [H]; 4.270
C-H: O=CC1CC[CH]SC1 + hydrogen atom, [H]; 4.049
C-H: O=CC1[CH]SCCC1 + hydrogen atom, [H]; 4.033
C-H: O=[C]C1CCCSC1 + hydrogen atom, [H]; 3.861
C-H: O=C[C]1CCCSC1 + hydrogen atom, [H]; 3.749
C-C: formyl radical, [CH]=O + [CH]1CCCSC1; 3.535

**O=NC(Cl)C[N+](=O)[O-]**

C-H: O=NC(Cl)[CH][N+](=O)[O-] + hydrogen atom, [H]; 4.314
C-H: O=N[C](Cl)C[N+](=O)[O-] + hydrogen atom, [H]; 3.022
C-C: O=N[CH]Cl + [CH2][N+](=O)[O-]; 2.487
C-N: [CH2]C(Cl)N=O + O=[N+][O-]; 2.405
C-Cl: O=N[CH]C[N+](=O)[O-] + chlorine atom, [Cl]; 2.238
C-N: [N]=O + O=[N+]([O-])C[CH]Cl; 1.447

**FC(F)C1CNOC1**

C-F: fluorine atom, [F] + F[CH]C1CNOC1; 5.283
C-H: F[C](F)C1CNOC1 + hydrogen atom, [H]; 4.433
C-H: FC(F)[C]1CNOC1 + hydrogen atom, [H]; 4.378
C-C: F[CH]F + [CH]1CNOC1; 4.172
C-H: FC(F)C1[CH]ONC1 + hydrogen atom, [H]; 4.123
C-H: FC(F)C1[CH]NOC1 + hydrogen atom, [H]; 4.114
N-H: FC(F)C1C[N]OC1 + hydrogen atom, [H]; 3.448

**CC(=O)OCP**

C-H: [CH2]C(=O)OCP + hydrogen atom, [H]; 4.269
C-H: CC(=O)O[CH]P + hydrogen atom, [H]; 4.125
C-C: methyl radical, [CH3] + O=[C]OCP; 4.100
C-O: acetyl radical, C[C]=O + [O]CP; 4.025
C-O: CC([O])=O + [CH2]P; 3.580
P-H: CC(=O)OC[PH] + hydrogen atom, [H]; 3.574
C-P: [CH2]OC(C)=O + [PH2]; 2.965